**Electron affinities of radicals, computed (isolated molecules, 298.15 K, from a machine-learned potential, ±0.5 kcal/mol)**

radical: anion; electron affinity (kcal/mol)
[NH]C1C=CCCC1: [NH-]C1C=CCCC1; 19.8
CCOC1CC[C]1C#N: CCOC1CC[C-]1C#N; 38.6